**Conformers of C=C[C@]12Nc3c[nH]cc3[C@H]1CCN[C@@H]2Br, calculated (gas phase, atoms numbered as in the SMILES, hydrogens last, machine-learned potential, ±0.004 eV)**

conformer: shape, relative energy (eV)
1: C1-C2-C3-N4 -14°; C2 on C3 equatorial; N4 on C3 axial; C9 on C10 equatorial; Br15 on C14 axial, 0.000
2: C1-C2-C3-N4 109°; C2 on C3 equatorial; N4 on C3 axial; C9 on C10 equatorial; Br15 on C14 axial, 0.052
3: C1-C2-C3-N4 15°; C2 on C3 axial; N4 on C3 equatorial; C9 on C10 axial; Br15 on C14 equatorial, 0.069
4: C1-C2-C3-N4 13°; C2 on C3 axial; N4 on C3 equatorial; C9 on C10 axial; Br15 on C14 equatorial, 0.117
5: C1-C2-C3-N4 -152°; C2 on C3 axial; N4 on C3 equatorial; C9 on C10 axial; Br15 on C14 equatorial, 0.153